# Conformers of CS[C@H]1CCNCCO1, calculated (isolated molecules, atoms numbered as in the SMILES, hydrogens last, machine-learned potential, ±0.1 kcal/mol)

| conformer | shape | relative energy (kcal/mol) |
| --- | --- | --- |
| 1 | C1-S2-C3-C4 172° | 0.00 |
| 2 | C1-S2-C3-C4 172° | 0.92 |
| 3 | C1-S2-C3-C4 -69° | 2.25 |
| 4 | C1-S2-C3-C4 174° | 3.12 |
| 5 | C1-S2-C3-C4 -180° | 3.28 |